**Conformers, computed (isolated molecules, atoms numbered as in the SMILES, hydrogens last, ±0.1 kcal/mol)**

C[C@H](CC#N)CC1CC1:

conformer	shape	relative energy (kcal/mol)
1	C1-C2-C3-C4 -65°; C1-C2-C6-C7 -178°; C2-C6-C7-C8 146°	0.00
2	C1-C2-C3-C4 177°; C1-C2-C6-C7 64°; C2-C6-C7-C8 90°	0.15
3	C1-C2-C3-C4 174°; C1-C2-C6-C7 -66°; C2-C6-C7-C8 -151°	0.24
4	C1-C2-C3-C4 -64°; C1-C2-C6-C7 -63°; C2-C6-C7-C8 162°	0.38
5	C1-C2-C3-C4 60°; C1-C2-C6-C7 -174°; C2-C6-C7-C8 147°	0.43

C[C@H](CC#N)CCO:

conformer	shape	relative energy (kcal/mol)
1	C1-C2-C3-C4 -67°; C1-C2-C6-C7 176°; C2-C6-C7-O8 53°; C6-C7-O8-H19 175°	0.00
2	C1-C2-C3-C4 -63°; C1-C2-C6-C7 -62°; C2-C6-C7-O8 -57°; C6-C7-O8-H19 -177°	0.52
3	C1-C2-C3-C4 -176°; C1-C2-C6-C7 62°; C2-C6-C7-O8 65°; C6-C7-O8-H19 58°	0.80
4	C1-C2-C3-C4 61°; C1-C2-C6-C7 -61°; C2-C6-C7-O8 -58°; C6-C7-O8-H19 -178°	1.00
5	C1-C2-C3-C4 -63°; C1-C2-C6-C7 -64°; C2-C6-C7-O8 -58°; C6-C7-O8-H19 -69°	1.06

19
C[C@H](CC#N)CCO conformer 1, 0.00 kcal/mol
C -1.848 -0.235 0.972
C -0.594 0.355 0.342
C -0.753 0.480 -1.180
C -0.827 -0.827 -1.834
N -0.871 -1.879 -2.313
C 0.633 -0.468 0.731
C 1.921 -0.013 0.081
O 2.074 1.380 0.334
H -2.725 0.377 0.759
H -1.739 -0.304 2.053
H -2.035 -1.240 0.589
H -0.450 1.371 0.710
H -1.664 1.031 -1.414
H 0.083 1.032 -1.608
H 0.468 -1.517 0.468
H 0.745 -0.421 1.815
H 2.759 -0.576 0.497
H 1.895 -0.205 -0.996
H 2.926 1.659 -0.005

19
C[C@H](CC#N)CCO conformer 2, 0.52 kcal/mol
C -0.420 1.500 -0.398
C -0.490 -0.021 -0.414
C -1.882 -0.507 0.013
C -2.206 -0.118 1.387
N -2.430 0.203 2.475
C 0.583 -0.669 0.459
C 1.997 -0.354 0.022
O 2.138 -0.768 -1.332
H 0.527 1.853 -0.801
H -1.217 1.930 -1.005
H -0.525 1.883 0.618
H -0.345 -0.368 -1.438
H -1.945 -1.593 -0.055
H -2.646 -0.090 -0.644
H 0.453 -1.753 0.442
H 0.460 -0.343 1.495
H 2.702 -0.888 0.664
H 2.200 0.716 0.117
H 3.043 -0.613 -1.605

19
C[C@H](CC#N)CCO conformer 3, 0.80 kcal/mol
C 0.954 1.476 0.857
C 0.403 0.750 -0.364
C -1.118 0.969 -0.427
C -1.740 0.226 -1.521
N -2.194 -0.406 -2.377
C 0.817 -0.724 -0.404
C 0.329 -1.604 0.736
O -1.084 -1.750 0.775
H 2.035 1.357 0.923
H 0.736 2.543 0.805
H 0.513 1.094 1.778
H 0.829 1.214 -1.257
H -1.332 2.029 -0.561
H -1.587 0.639 0.499
H 1.909 -0.764 -0.411
H 0.488 -1.165 -1.350
H 0.603 -1.182 1.702
H 0.812 -2.581 0.661
H -1.373 -2.119 -0.064

19
C[C@H](CC#N)CCO conformer 4, 1.00 kcal/mol
C 0.801 -0.107 1.308
C -0.111 -0.428 0.132
C 0.192 -1.822 -0.429
C -0.009 -2.881 0.559
N -0.176 -3.698 1.360
C 0.023 0.585 -1.003
C -0.346 1.999 -0.610
O -1.683 1.980 -0.129
H 0.735 -0.877 2.074
H 0.527 0.840 1.768
H 1.841 -0.040 0.982
H -1.146 -0.419 0.475
H -0.447 -2.034 -1.287
H 1.228 -1.870 -0.773
H -0.619 0.283 -1.834
H 1.053 0.588 -1.372
H 0.334 2.374 0.160
H -0.259 2.652 -1.482
H -1.939 2.874 0.102

C[C@H](CC#N)CCc1ccccc1:

conformer	shape	relative energy (kcal/mol)
1	C1-C2-C3-C4 -68°; C1-C2-C6-C7 -179°; C2-C6-C7-C8 56°; C6-C7-C8-C9 -118°	0.00
2	C1-C2-C3-C4 -63°; C1-C2-C6-C7 -65°; C2-C6-C7-C8 -60°; C6-C7-C8-C9 108°	0.32
3	C1-C2-C3-C4 176°; C1-C2-C6-C7 -64°; C2-C6-C7-C8 -58°; C6-C7-C8-C9 -64°	0.45
4	C1-C2-C3-C4 -68°; C1-C2-C6-C7 -179°; C2-C6-C7-C8 175°; C6-C7-C8-C9 83°	0.47
5	C1-C2-C3-C4 -66°; C1-C2-C6-C7 -161°; C2-C6-C7-C8 -64°; C6-C7-C8-C9 -60°	0.57